Computed forces (±0.2 kcal/mol/Å), one bond to hydrogen stretched or pressed. Atoms in the order of the SMILES, hydrogens last

| molecule | bond | relaxed length (Å) | length (Å) | force on H, away from its neighbour (kcal/mol/Å) | energy above the relaxed shape (kcal/mol) |
| --- | --- | --- | --- | --- | --- |
| Nc1ccc(/C=C\[C@@H](C=O)CCl)cc1 | C8–H21 | 1.093 | 1.005 | 84.6 | 3.4 |
| C=C(CO/C=C/C(C)(C)C)[C@@H]1CO1 | C5–H18 | 1.080 | 1.405 | -111.8 | 24.4 |
| CC#CC[C@@H](C#N)CC=O | C8–H17 | 1.092 | 1.201 | -60.0 | 3.6 |
| C#C[C@@H](C=C)N/C=C\[S@](C)=O | N6–H17 | 1.017 | 1.221 | -97.5 | 12.6 |